Relaxed molecules: calculated positions (pm); atoms in no particular order

atom x y z
C1 194.9 -118.2 -248.8
O2 -193.6 229.6 9.3
H3 -4.2 18.5 180.3
H4 -176.7 314.0 219.4
H5 -45.5 -220.9 -63.0
O6 -123.7 233.4 222.2
C7 118.1 -131.2 -156.9
C8 27.4 -142.3 -41.9
C9 -130.9 179.2 98.9
C10 -53.6 53.6 91.0
H11 262.3 -107.8 -330.2
H12 178.2 -136.0 79.5
H13 -100.1 25.4 -110.7
C14 -47.8 -13.2 -24.0
O15 95.3 -184.2 74.8

SMILES: C#C[C@@H](O)/C=C/C(=O)O

atom x y z
N1 25.7 -188.2 -123.8
O2 -171.4 28.9 -163.3
H3 -111.7 228.2 21.3
C4 -87.0 124.8 44.4
H5 -44.6 -236.3 -68.9
H6 189.7 -65.5 84.6
H7 -9.5 -186.4 -218.8
C8 40.8 -52.9 -75.1
H9 26.0 -111.9 131.2
C10 -84.9 34.4 -79.9
H11 120.2 171.4 63.8
H12 115.2 -2.1 -137.4
H13 45.4 120.6 215.4
F14 -186.9 74.9 127.5
C15 48.4 102.1 108.3
C16 84.5 -42.2 70.8

SMILES: N[C@@H]1CC[C@H](F)C1=O

atom x y z
O1 -202.7 -93.8 277.4
C2 -74.5 83.9 216.7
C3 68.1 -38.2 -160.9
C4 -16.7 -124.5 -91.5
H5 170.2 151.1 -160.4
H6 -41.9 181.1 251.4
C7 118.5 -75.9 -289.8
C8 -30.3 34.6 89.3
N9 159.3 -106.2 -393.9
O10 -151.6 28.5 302.3
C11 104.5 85.2 -105.7
C12 -66.2 -89.1 33.2
H13 83.2 215.9 61.3
H14 -43.7 -219.3 -135.5
H15 -131.7 -154.2 88.1
C16 55.5 120.7 18.1

SMILES: N#Cc1ccc(/C=[O+]\[O-])cc1

atom x y z
H1 116.6 -9.7 -41.9
C2 73.2 193.6 127.0
H3 205.2 -214.3 55.3
H4 41.7 296.0 142.1
H5 230.7 53.4 167.6
C6 -85.8 -63.1 -86.5
C7 191.2 153.0 175.0
H8 -53.7 -157.3 -131.9
C9 20.5 -15.7 11.1
H10 126.8 -283.4 207.6
H11 -47.2 -111.4 197.1
H12 -180.0 -80.6 -33.0
C13 -205.8 0.5 -276.1
O14 -104.1 36.1 -185.2
H15 -70.9 166.0 -9.5
C16 125.8 -209.7 128.8
H17 -301.9 -11.2 -225.1
H18 -181.6 -93.2 -327.2
C19 31.1 -116.3 122.2
Br20 301.1 272.3 271.4
H21 -213.4 80.3 -349.4
N22 -19.4 114.7 60.5

SMILES: C=C[C@@H](COC)N/C=C/Br